Geometry (calculated, gas phase, Å, at the energy minimum):

**Cc1cc(CO)ccc1C(=O)O, C9H10O3**

Rotational constants (GHz): 2.070, 0.544, 0.439

22
Cc1cc(CO)ccc1C(=O)O C9H10O3
H 0.6578 -3.2026 -1.7524
H 2.5777 -0.9071 0.9466
H 0.6242 4.3840 0.7348
C 1.3270 0.8108 0.6732
C -2.2560 0.8468 -0.6925
H -2.8102 -0.0183 -1.0506
H -1.3282 -1.6469 -0.6122
C -0.1718 2.7575 0.3236
H -2.1809 1.5785 -1.4936
O 0.9116 3.4632 0.7236
H 2.0050 -3.0868 0.1667
H 2.0726 1.5068 1.0244
O 0.3205 -3.5909 -0.9423
C 0.9246 -2.9198 0.1484
H -2.8198 1.3243 0.1058
O -1.2138 3.3077 0.0638
C 0.0858 1.2990 0.2568
H 0.5066 -3.3861 1.0403
C -0.5880 -0.9474 -0.2469
C 0.6457 -1.4386 0.1708
C -0.8987 0.4112 -0.2177
C 1.6084 -0.5454 0.6293

**Cc1cc(N(C)C)ccc1S(C)(=O)=O, C10H15NO2S**

Rotational constants (GHz): 1.439, 0.339, 0.294

29
Cc1cc(N(C)C)ccc1S(C)(=O)=O C10H15NO2S
H -1.5046 -0.1022 -2.2949
H 0.3335 2.3616 -4.0639
H -1.1835 2.1634 -3.1706
H 1.3221 -0.8872 2.8534
C 0.7190 0.7859 0.1186
H 2.4408 2.2330 -1.4238
C 0.1151 0.7777 -1.1538
H 1.1022 3.3571 -1.1374
C -0.9853 -0.0749 -1.3507
C -0.3226 -3.3260 2.1548
H 0.6736 -2.9708 2.4023
N 0.5933 1.5726 -2.1681
O -2.7065 -2.4683 1.6617
C -1.4235 -0.8899 -0.3235
H 1.7815 3.1602 -2.7614
H -2.2748 -1.5384 -0.4715
H 1.5499 1.4463 0.3135
H -0.3388 -3.8007 1.1781
C 0.2868 -0.0237 1.1612
C -0.2014 1.7214 -3.3691
H -0.6831 -4.0083 2.9217
H 1.8601 0.7272 2.3921
H -0.3500 0.7574 -3.8533
H 0.3235 0.4871 3.2462
C 0.9890 0.0825 2.4875
O -1.3837 -1.3361 3.4315
C -0.8020 -0.8790 0.9231
C 1.5218 2.6360 -1.8467
S -1.4524 -1.9638 2.1432